Computed bond dissociation enthalpy by substituent (gas phase, 298.15 K, from a machine-learned potential, ±0.5 kcal/mol):

substituent: molecule; product; bond dissociation enthalpy (kcal/mol)
H: CC#CNC(N)=O; CC#C[N]C(N)=O + [H]; 90.7
cyclobutyl: CC#CNC(=O)NC1CCC1; CC#C[N]C(=O)NC1CCC1 + [H]; 90.0
trifluoromethoxy: CC#CNC(=O)NOC(F)(F)F; CC#C[N]C(=O)NOC(F)(F)F + [H]; 90.3
2-oxopropyl: CC#CNC(=O)NCC(C)=O; CC#C[N]C(=O)NCC(C)=O + [H]; 90.4
4-pyridyl: CC#CNC(=O)Nc1ccncc1; CC#C[N]C(=O)Nc1ccncc1 + [H]; 89.6
vinyl: C=CNC(=O)NC#CC; C=CNC(=O)[N]C#CC + [H]; 89.8
hydroxy: CC#CNC(=O)NO; CC#C[N]C(=O)NO + [H]; 88.7
nitro: CC#CNC(=O)N[N+](=O)[O-]; CC#C[N]C(=O)N[N+](=O)[O-] + [H]; 93.7

cyclopropyl: CC(C)c1cccc(C(=O)NCC2CC2)c1; CC(C)c1cc[c]c(C(=O)NCC2CC2)c1 + [H]; 110.8
methylthio: CSCNC(=O)c1cccc(C(C)C)c1; CSCNC(=O)c1[c]ccc(C(C)C)c1 + [H]; 111.0
ethynyl: C#CCNC(=O)c1cccc(C(C)C)c1; C#CCNC(=O)c1[c]ccc(C(C)C)c1 + [H]; 111.2
bromo: CC(C)c1cccc(C(=O)NCBr)c1; CC(C)c1cc[c]c(C(=O)NCBr)c1 + [H]; 111.1
vinyl: C=CCNC(=O)c1cccc(C(C)C)c1; C=CCNC(=O)c1[c]ccc(C(C)C)c1 + [H]; 111.0
chloro: CC(C)c1cccc(C(=O)NCCl)c1; CC(C)c1cc[c]c(C(=O)NCCl)c1 + [H]; 110.8
nitro: CC(C)c1cccc(C(=O)NC[N+](=O)[O-])c1; CC(C)c1cc[c]c(C(=O)NC[N+](=O)[O-])c1 + [H]; 111.3
hydroxy: CC(C)c1cccc(C(=O)NCO)c1; CC(C)c1cc[c]c(C(=O)NCO)c1 + [H]; 111.4
methylsulfonyl: CC(C)c1cccc(C(=O)NCS(C)(=O)=O)c1; CC(C)c1cc[c]c(C(=O)NCS(C)(=O)=O)c1 + [H]; 111.2
acetyl: CC(=O)CNC(=O)c1cccc(C(C)C)c1; CC(=O)CNC(=O)c1[c]ccc(C(C)C)c1 + [H]; 111.4
dimethylamino: CC(C)c1cccc(C(=O)NCN(C)C)c1; CC(C)c1cc[c]c(C(=O)NCN(C)C)c1 + [H]; 110.8
acetamido: CC(=O)NCNC(=O)c1cccc(C(C)C)c1; CC(=O)NCNC(=O)c1[c]ccc(C(C)C)c1 + [H]; 111.6
methyl: CCNC(=O)c1cccc(C(C)C)c1; CCNC(=O)c1[c]ccc(C(C)C)c1 + [H]; 110.9
cyano: CC(C)c1cccc(C(=O)NCC#N)c1; CC(C)c1cc[c]c(C(=O)NCC#N)c1 + [H]; 111.0
ethyl: CCCNC(=O)c1cccc(C(C)C)c1; CCCNC(=O)c1[c]ccc(C(C)C)c1 + [H]; 110.8
acetoxy: CC(=O)OCNC(=O)c1cccc(C(C)C)c1; CC(=O)OCNC(=O)c1[c]ccc(C(C)C)c1 + [H]; 111.3
carbamoyl: CC(C)c1cccc(C(=O)NCC(N)=O)c1; CC(C)c1cc[c]c(C(=O)NCC(N)=O)c1 + [H]; 111.1
methoxy: COCNC(=O)c1cccc(C(C)C)c1; COCNC(=O)c1[c]ccc(C(C)C)c1 + [H]; 110.9
trifluoromethyl: CC(C)c1cccc(C(=O)NCC(F)(F)F)c1; CC(C)c1cc[c]c(C(=O)NCC(F)(F)F)c1 + [H]; 111.0
methoxycarbonyl: COC(=O)CNC(=O)c1cccc(C(C)C)c1; COC(=O)CNC(=O)c1[c]ccc(C(C)C)c1 + [H]; 111.4